# Computed conformers of CC(=O)Nc1cc(OC(C)=O)cc(C(=O)O)n1 (gas phase, atoms numbered as in the SMILES, hydrogens last, machine-learned potential, ±0.004 eV)

conformer: shape, relative energy (eV)
1: C1-C2-N4-C5 -179°; C2-N4-C5-C6 -1°; C6-C7-O8-C9 129°; C7-O8-C9-C10 178°; C12-C13-C14-O15 -1°; hydrogen bond O16-H···N17 1.99 Å, 0.000
2: C1-C2-N4-C5 -178°; C2-N4-C5-C6 -1°; C6-C7-O8-C9 -130°; C7-O8-C9-C10 -177°; C12-C13-C14-O15 1°; hydrogen bond O16-H···N17 1.99 Å, 0.001
3: C1-C2-N4-C5 179°; C2-N4-C5-C6 0°; C6-C7-O8-C9 129°; C7-O8-C9-C10 179°; C12-C13-C14-O15 -3°, 0.103
4: C1-C2-N4-C5 178°; C2-N4-C5-C6 -1°; C6-C7-O8-C9 -83°; C7-O8-C9-C10 -180°; C12-C13-C14-O15 1°, 0.114
5: C1-C2-N4-C5 -177°; C2-N4-C5-C6 -1°; C6-C7-O8-C9 128°; C7-O8-C9-C10 178°; C12-C13-C14-O15 179°, 0.134